# Geometry (calculated, isolated molecules, Å, at the energy minimum)

49
C20H26N2S
C -2.5556 -0.3528 0.5252
H 3.8150 -1.7077 0.2805
C -2.5074 -1.6405 -0.0882
C -2.3617 -4.1104 -1.2724
H 4.4164 -0.1158 -0.1134
N -1.7366 -3.9338 -0.0784
H -1.3358 -2.6223 1.4387
H 1.1323 1.3418 -2.3704
H 1.6007 -1.1918 -0.3686
C 2.3297 -0.3994 -0.5456
H -4.5881 1.2174 -1.6949
H -4.4498 -0.9723 -2.8267
H -3.3516 1.6146 0.4133
N -0.1812 2.2517 0.5096
H 1.2730 1.2500 2.6023
C 1.0003 0.1938 2.5626
H -1.0781 2.2125 0.9780
C -3.9354 -0.8000 -1.8911
S -1.6539 -0.0009 2.0090
H -0.9545 2.6573 -1.4277
H 2.5670 -0.7478 3.6430
H 4.3717 -0.5996 2.2849
H 1.9891 -1.7147 2.3118
H 2.2461 1.5190 0.4383
H 2.6207 -0.5077 -1.5929
C 2.2574 -0.6927 2.5980
C -3.1840 -1.8523 -1.3132
C -3.0833 -3.1333 -1.9030
C -0.2645 3.0865 -0.6824
C -3.3090 0.6413 -0.0559
H 0.4390 -0.0128 3.4769
H -0.3648 0.4867 -0.6473
C 1.6882 0.9763 -0.3282
C 1.7088 1.8441 -1.5859
C 3.4736 -0.2197 1.7936
C -1.8164 -2.7453 0.4757
C 1.1143 3.2204 -1.3096
H -2.2675 -5.0966 -1.7057
H -0.6508 4.0644 -0.3953
H -3.5788 -3.3354 -2.8429
C 0.2441 0.9000 0.1787
H 2.7334 1.9355 -1.9535
C 3.5658 -0.6448 0.3248
C 0.0692 -0.0458 1.3683
H 1.0483 3.8036 -2.2292
H 3.5380 0.8678 1.8752
H 0.2136 -1.0651 1.0131
C -4.0087 0.4142 -1.2618
H 1.7616 3.7626 -0.6171

Structure: c1cc(S[C@@H]2CCCCC[C@H]3CCCN[C@@H]32)c2cnccc2c1

49
C20H26N2S
H -0.2931 -0.4221 2.6701
C 1.9740 1.3760 -1.7435
H -3.2877 2.1758 0.7790
H 2.1289 1.0833 -4.9656
H -2.4667 -2.6231 0.1612
H 1.6527 2.1132 -1.0179
C -0.6741 -2.7445 1.3428
C 3.8082 -2.2123 -0.5026
H -2.0567 3.3990 -1.2075
H -2.6317 -3.6233 1.5985
H -1.9530 -0.1571 -0.6667
S 1.9909 0.8690 1.3760
C 3.0344 -0.7414 -2.2487
C 2.5367 0.1590 -1.2748
H 4.3039 -3.1187 -0.1839
H -0.4055 -2.9286 2.3875
N 1.8344 1.6963 -3.0102
C -0.3451 2.2371 1.5856
C -2.6059 0.2283 0.1236
C -2.1907 -2.7005 1.2168
H 4.0645 -2.6093 -2.5888
N -0.0279 -1.5039 0.9360
H -0.2487 -3.5571 0.7534
H -1.0693 1.9777 -1.2997
H -3.5630 -0.2785 -0.0233
C 3.6778 -1.9330 -1.8383
H -2.4816 -1.6366 3.0486
H -1.1895 2.0524 2.2469
H 3.3208 -1.6085 1.5170
H 0.4127 2.7250 2.2012
H -3.6261 1.7957 -0.8887
C -0.5458 -0.3181 1.6078
H 0.0847 0.8741 -0.0321
C 3.2686 -1.3459 0.4703
H -3.8028 -1.4264 1.9102
C -2.8530 1.7291 -0.1211
C -2.0861 -0.1811 1.5127
H -0.1147 -1.3895 -0.0681
C 2.2708 0.7972 -3.9326
H 3.2295 -1.0526 -4.3845
C -2.7162 -1.4978 1.9882
H -1.3037 4.0309 0.9327
C -0.7766 3.1911 0.4740
C 2.6296 -0.1833 0.1071
C 0.1907 0.9003 1.0531
C -1.6684 2.5747 -0.6067
H -2.4112 0.5823 2.2227
H 0.1082 3.6139 -0.0088
C 2.8729 -0.3882 -3.6089

Structure: c1cc(S[C@@H]2CCCCC[C@H]3CCCN[C@H]32)c2cnccc2c1

15
C6H6ClNO
N -1.7136 -0.2026 1.8752
H -1.3816 2.0166 -0.6509
C 0.2074 -0.7297 0.5114
C -1.1607 1.1651 -0.0260
H 1.0362 -1.4000 0.3591
C -0.0549 0.3579 -0.3112
C 1.8197 -0.0989 -1.6685
H -2.8022 1.4502 1.3122
C -0.6680 -0.9386 1.5771
O 0.6833 0.7025 -1.3822
H 2.2711 0.3343 -2.5536
H 1.5295 -1.1298 -1.8721
C -1.9423 0.8441 1.0623
Cl -0.3549 -2.2975 2.6100
H 2.5311 -0.0735 -0.8427

Structure: COc1ccnc(Cl)c1

40
C14H17N5O2SSi
C 0.2769 -1.8010 -0.4181
O -3.7639 -0.5673 0.0058
H 3.5187 -1.1789 -1.2166
N 1.6807 -3.7617 -0.0482
H -3.2466 4.0827 -0.1979
H 0.4466 4.5504 2.0919
C 1.4154 -1.0432 -0.8664
H 0.7986 5.3002 0.5330
C -1.0149 -1.2911 -0.3468
C 2.6226 -1.6879 -0.8919
C 3.9248 -5.4194 0.0846
C -3.4084 -1.6846 0.2737
C 0.4704 -3.1422 -0.0180
H -0.3572 1.2626 1.2108
N 0.6626 2.7144 -1.8412
H 1.4832 3.7215 0.9426
H -2.0882 1.3955 0.8598
N -0.5455 3.2761 -1.3873
H -3.6997 -3.4224 0.8741
S 4.2835 -3.7745 -0.5404
H -1.2698 3.1535 -2.0762
C 2.6958 -3.0509 -0.4721
C 1.2305 0.3080 -1.2384
H 4.8745 -5.9482 0.0838
O -4.2370 -2.6223 0.7313
C -2.4200 4.5743 0.3177
C 0.5957 4.3511 1.0296
H 3.5246 -5.3582 1.0914
H -1.4142 2.1581 2.2985
C 0.9821 1.4658 -1.5047
C -1.9895 -2.1369 0.1269
H -2.7456 4.7615 1.3418
Si -0.8991 3.5073 0.3093
H 1.4144 3.3722 -1.9538
H -2.2396 5.5351 -0.1635
N -1.7487 -3.4102 0.4992
C -1.2193 1.9306 1.2480
H -1.2533 -0.2799 -0.6416
N -0.5513 -3.9205 0.4301
H 3.2104 -5.9198 -0.5609

Structure: CSc1cc(C#CNN[Si](C)(C)C)c2cc(C(=O)O)nnc2n1

27
C10H15NO
H 0.9059 1.2351 2.5375
C -3.2742 -0.5900 -1.4418
N 1.2188 0.0430 0.7868
H 0.2600 -0.2895 0.8030
H -0.1561 -1.9201 -1.4816
H 2.3748 1.3984 -0.2674
H 0.6465 -1.1521 3.1484
C -2.9328 0.7571 -1.5176
H -2.5274 -2.6010 -1.3746
H 2.4067 -1.6747 1.5662
C 1.6519 -0.7278 3.0349
C -1.5971 1.1355 -1.5761
C 1.5918 0.4826 2.1259
C 1.3278 1.0962 -0.2106
H 2.5847 0.9317 2.0656
C -0.9349 -1.1682 -1.4892
O 2.5444 -1.6943 2.5205
H 0.7463 1.9877 0.0669
H 2.0082 -0.4441 4.0238
C -0.5803 0.1782 -1.5632
H 1.4909 -0.2410 -1.8757
H -1.3381 2.1852 -1.6387
H -3.7071 1.5111 -1.5354
H -4.3128 -0.8854 -1.3974
C 0.8646 0.5997 -1.5764
H 1.0089 1.3991 -2.3049
C -2.2716 -1.5522 -1.4289

Structure: OCCNCCc1ccccc1

32
C8H14BF3N2O4
H 2.0999 -0.3249 2.4996
H -0.3330 1.4809 2.3344
C -0.4924 -0.5300 -0.8392
O -2.8015 -0.4566 -1.2308
F -4.3688 0.8326 -0.3247
H 1.3714 3.0014 0.2774
H 0.7435 -1.9642 1.3991
H 1.3679 -1.9665 -1.8112
O -0.4407 -1.8729 -1.3259
H 1.3827 1.9390 2.3413
C -4.0771 -0.3663 -0.8395
H 2.0477 2.8460 -2.0093
F -4.8518 -0.5675 -1.8912
C -1.8240 -0.2747 -0.1790
O 3.2117 -0.4432 0.2428
H -1.8780 0.7446 0.1977
H 4.0076 -0.8247 -0.1350
H -0.3852 0.1668 -1.6748
C 1.6363 1.9734 -1.5294
H 0.5807 -0.4507 3.4246
H -2.0040 -0.9917 0.6156
C 0.6663 1.1965 1.9942
F -4.3953 -1.2710 0.0930
N 0.7139 1.0734 0.5423
B 2.1066 -0.8274 -0.4529
N 0.3922 -1.0157 1.4065
C 1.0150 -0.2069 2.4573
H 1.5575 1.0723 -2.1195
O 2.2366 -1.6826 -1.4963
C 0.6836 -0.3263 0.1250
H -1.2332 -2.0204 -1.8503
C 1.2641 2.0573 -0.2418

Structure: C=CN1CCN[C@@]1(B(O)O)[C@@H](O)COC(F)(F)F